Electron affinities of radicals, computed (isolated molecules, 298.15 K, from a machine-learned potential, ±0.6 kcal/mol)

radical	anion	electron affinity (kcal/mol)
[CH2]C(=O)NC1CCC(CN)C1	[CH2-]C(=O)NC1CCC(CN)C1	39.8
CC(=O)[N]C1CCC(CN)C1	CC(=O)[N-]C1CCC(CN)C1	63.8
COC(=O)c1ccc2cc(C([NH])=O)oc2c1	COC(=O)c1ccc2cc(C([NH-])=O)oc2c1	78.7
O=C([C](CCc1cnncc1C(F)F)c1ncn[nH]1)c1ncsn1	O=C(c1ncsn1)[C-](CCc1cnncc1C(F)F)c1ncn[nH]1	76.3
O=C(c1ncsn1)C(CCc1cnncc1C(F)F)C1=NC=N[N]1	O=C(c1ncsn1)C(CCc1cnncc1C(F)F)c1ncn[n-]1	95.7